# Computed heats of reaction (isolated molecules, 298.15 K, machine-learned potential, ±0.6 kcal/mol)

| reaction | type | heat of reaction (kcal/mol) | Gibbs energy of reaction (kcal/mol) | log10 K |
| --- | --- | --- | --- | --- |
| C=C(C)CSCC(C)C + ClCl = C=C(C)CSCC(C)CCl + Cl | chlorination of a saturated carbon | -29.2 | -28.3 | 20.7 |
| C=C(C)CSCC(F)F + BrBr = CC(Br)(CBr)CSCC(F)F | addition of bromine to the C=C bond | -26.2 | -13.9 | 10.2 |
| C=C(C)CSCCl + O = C=C(C)CSCO + Cl | exchange of chlorine for hydroxyl | 4.0 | 4.4 | -3.2 |
| C=CCCSCC + Br = CCSCCCCBr | addition of hydrogen bromide to the C=C bond | -17.3 | -6.1 | 4.5 |